Reaction enthalpies from bond strengths, calculated (isolated molecules, 298.15 K, bond dissociation enthalpies in kJ/mol, ±2 kJ/mol)

NCC1CCCC(F)C1 + F -> FF + NCC1CCCCC1: ΔH 479.1 kJ/mol
  broken: F-C in NCC1CCCC(F)C1 483.2, F-H in F 570.3
  formed: F-F in FF 160.4, C-H in NCC1CCCCC1 414.0